Torsional energies, calculated (gas phase, the rest relaxed at each angle, atoms numbered as in the SMILES, hydrogens last, ±0.4 kJ/mol)

CC/C=C/C=N/F:

| C1-C2-C3-C4 angle (degrees) | relative energy (kJ/mol) |
| --- | --- |
| -150 | 4 |
| -120 | 0 |
| -90 | 4 |
| -60 | 9 |
| -30 | 5 |
| 0 | 0 |
| 30 | 5 |
| 60 | 9 |
| 90 | 4 |
| 120 | 0 |
| 150 | 4 |
| 180 | 9 |

C[C@@](N)(C#N)c1ccc(Cl)cc1:

| C1-C2-C6-C7 angle (degrees) | relative energy (kJ/mol) |
| --- | --- |
| -150 | 8 |
| -120 | 2 |
| -90 | 0 |
| -60 | 5 |
| -30 | 16 |
| 0 | 11 |
| 30 | 8 |
| 60 | 2 |
| 90 | 0 |
| 120 | 6 |
| 150 | 15 |
| 180 | 11 |